# Bonds broken and formed (computed, isolated molecules, 298.15 K, bond dissociation enthalpies in kJ/mol, from a machine-learned potential, ±3 kJ/mol)

CC(=O)Oc1ccc2ccc(C(F)(F)F)cc2n1 + hydrogen bromide (Br) -> CC(=O)Br + Oc1ccc2ccc(C(F)(F)F)cc2n1; broken C-O in CC(=O)Oc1ccc2ccc(C(F)(F)F)cc2n1 341, Br-H in hydrogen bromide (Br) 365; formed C-Br in CC(=O)Br 290, O-H in Oc1ccc2ccc(C(F)(F)F)cc2n1 413; ΔH 706 - 703 = 3 kJ/mol